**Conformers of C[C@@](c1cnc[nH]1)([C@@H]1CCC[C@@H](C(F)(F)F)C1)[Si](C)(C)C, computed (gas phase, atoms numbered as in the SMILES, hydrogens last, machine-learned potential, ±0.1 kcal/mol)**

{"conformer": "1", "shape": "C1-C2-C3-C4 -11°; C1-C2-C8-C9 62°; C11-C12-C13-F14 62°; C1-C2-Si18-C19 -161°; C2 on C8 equatorial; C13 on C12 axial", "energy_above_the_lowest_kcal_per_mol": 0.00}
{"conformer": "2", "shape": "C1-C2-C3-C4 165°; C1-C2-C8-C9 66°; C11-C12-C13-F14 -58°; C1-C2-Si18-C19 -40°; C2 on C8 equatorial; C13 on C12 axial", "energy_above_the_lowest_kcal_per_mol": 0.98}
{"conformer": "3", "shape": "C1-C2-C3-C4 -17°; C1-C2-C8-C9 65°; C11-C12-C13-F14 -174°; C1-C2-Si18-C19 73°", "energy_above_the_lowest_kcal_per_mol": 2.64}
{"conformer": "4", "shape": "C1-C2-C3-C4 15°; C1-C2-C8-C9 -45°; C11-C12-C13-F14 -60°; C1-C2-Si18-C19 -50°; C2 on C8 equatorial; C13 on C12 axial", "energy_above_the_lowest_kcal_per_mol": 2.76}